Calculated electron affinities of radicals (gas phase, 298.15 K, ±0.5 kcal/mol):

radical,anion,electron affinity (kcal/mol)
CC#C[CH]C(=O)Br,CC#C[CH-]C(=O)Br,63.0
COC(=O)c1cccc(C(=O)[N]CC(N)=O)c1,COC(=O)c1cccc(C(=O)[N-]CC(N)=O)c1,83.5
COC(=O)c1cccc(C(=O)N[CH]C(N)=O)c1,COC(=O)c1cccc(C(=O)N[CH-]C(N)=O)c1,41.8
COC(=O)c1cccc(C(=O)NCC([NH])=O)c1,COC(=O)c1cccc(C(=O)NCC([NH-])=O)c1,82.3
[C]#CCOC(=O)NCOC,[C-]#CCOC(=O)NCOC,77.1
C#CCOC(=O)[N]COC,C#CCOC(=O)[N-]COC,70.5
CSC(=O)[CH][SiH3],CSC(=O)[CH-][SiH3],59.6
[C]#CCC=CCO,[C-]#CCC=CCO,71.3
C#CCC=CC[O],C#CCC=CC[O-],46.6